Geometry of CN(C)[C@@H]1CC[C@@H](C(=O)O)[C@@](F)(NCF)C1, C10H18F2N2O2, computed (gas phase, Å, at the energy minimum)

34
CN(C)[C@@H]1CC[C@@H](C(=O)O)[C@@](F)(NCF)C1 C10H18F2N2O2
C 0.0550 -0.4092 -1.0167
C -1.8690 2.2563 1.9216
H -0.4056 2.4705 0.4453
H 1.4236 1.0817 -0.2410
H -2.4710 0.2574 0.0640
H -0.4872 1.4828 -1.9005
F 0.6837 -2.3975 1.5662
H -0.3651 -2.1188 3.2415
H 2.1339 -0.4401 -3.6639
H 2.3366 -2.0248 -1.1016
H 1.6651 -0.5237 0.4521
C 0.2153 -1.5175 2.5479
H 1.0808 -1.0801 3.0360
H -2.5289 1.8682 -0.6114
C -0.9803 1.6332 0.8446
H -0.4841 -1.2702 -0.6087
H 2.5831 0.2598 -2.1047
C 1.7332 0.0027 -2.7534
H 1.9169 -2.6078 -2.7179
H 0.8086 -2.8807 -1.3678
H 1.2180 0.9198 -3.0293
C -1.8459 1.0810 -0.2972
N 0.8120 -0.9413 -2.1456
O -2.0514 1.5860 3.0638
C -0.9844 0.6126 -1.4656
C 1.5070 -2.1714 -1.8080
H -1.6041 0.1686 -2.2439
N -0.6024 -0.4865 2.0138
C 0.9116 0.1849 0.1126
C 0.0485 0.6009 1.2916
H -1.3882 -0.8616 1.5002
O -2.4154 3.3057 1.7171
H -1.5339 0.7592 3.0279
F 0.8840 1.2000 2.2307

Rotational constants (GHz): 0.771, 0.394, 0.304